Tautomeric equilibria (calculated, gas phase, 298.15 K, machine-learned potential, ±0.3 kcal/mol)

| tautomer A | tautomer B | ΔH (A to B) (kcal/mol) | ΔG (A to B) (kcal/mol) |
| --- | --- | --- | --- |
| C=CCOCC=O | C=CCOC=CO | 4.8 | 5.6 |
| C=COC=C(O)O | C=COCC(=O)O | -23.4 | -22.8 |